Bond lengths and angles, calculated (gas phase, atoms numbered as in the SMILES, hydrogens last)

C#C[C@H]1C[C@H]2C[C@@H]([C@@H](CC(=O)O)c3nnsn3)S[C@H]2C1:

bond: length (Å)
C1#C2: 1.206
C2-C3: 1.458
C3-C4: 1.546
C4-C5: 1.543
C5-C6: 1.525
C6-C7: 1.521
C7-C8: 1.528
C8-C9: 1.540
C9-C10: 1.503
C10=O11: 1.203
C10-O12: 1.348
C8-C13: 1.499
C13:N14: 1.371
N14:N15: 1.293
N15:S16: 1.653
S16:N17: 1.617
C7-S18: 1.830
S18-C19: 1.817
C19-C20: 1.525
C20-C3: 1.535
C19-C5: 1.545
N17:C13: 1.319
C1-H21: 1.061
C3-H22: 1.093
C4-H23: 1.088
C4-H24: 1.090
C5-H25: 1.091
C6-H26: 1.092
C6-H27: 1.094
C7-H28: 1.091
C8-H29: 1.091
C9-H30: 1.089
C9-H31: 1.088
O12-H32: 0.966
C19-H33: 1.090
C20-H34: 1.091
C20-H35: 1.088

angle: value (degrees)
C1-C2-C3: 178.6
C2-C3-C4: 113.7
C2-C3-C20: 114.2
C4-C3-C20: 103.3
C3-C4-C5: 105.6
C4-C5-C6: 113.9
C4-C5-C19: 105.4
C6-C5-C19: 106.5
C5-C6-C7: 107.5
C6-C7-C8: 113.4
C6-C7-S18: 104.7
C8-C7-S18: 110.5
C7-C8-C9: 111.3
C7-C8-C13: 110.1

C#C[C@H]1C[C@H]2C[C@@H]([C@@H](CC(=O)O)c3nnsn3)S[C@@H]2C1:

bond: length (Å)
C1#C2: 1.206
C2-C3: 1.459
C3-C4: 1.566
C4-C5: 1.520
C5-C6: 1.512
C6-C7: 1.542
C7-C8: 1.534
C8-C9: 1.521
C9-C10: 1.502
C10=O11: 1.203
C10-O12: 1.347
C8-C13: 1.498
C13:N14: 1.372
N14:N15: 1.293
N15:S16: 1.655
S16:N17: 1.617
C7-S18: 1.854
S18-C19: 1.806
C19-C20: 1.516
C20-C3: 1.569
C19-C5: 1.516
N17:C13: 1.319
C1-H21: 1.061
C3-H22: 1.090
C4-H23: 1.088
C4-H24: 1.090
C5-H25: 1.097
C6-H26: 1.093
C6-H27: 1.090
C7-H28: 1.092
C8-H29: 1.091
C9-H30: 1.091
C9-H31: 1.091
O12-H32: 0.966
C19-H33: 1.094
C20-H34: 1.086
C20-H35: 1.090

angle: value (degrees)
C1-C2-C3: 178.6
C2-C3-C4: 111.9
C2-C3-C20: 112.5
C4-C3-C20: 106.1
C3-C4-C5: 102.7
C4-C5-C6: 124.2
C4-C5-C19: 101.5
C6-C5-C19: 105.2
C5-C6-C7: 105.3
C6-C7-C8: 113.8
C6-C7-S18: 107.2
C8-C7-S18: 111.0
C7-C8-C9: 110.9
C7-C8-C13: 109.3